Isomers, computed (gas phase, 298.15 K):

**C3H7FN2 (±0.7 kJ/mol)**

isomer,relative enthalpy (kJ/mol)
NC/N=C\CF,12.4
NC/N=C/CF,0.0

**C7H15BO2S (±0.9 kJ/mol)**

isomer,relative enthalpy (kJ/mol)
CS[C@H]1CC[C@@H](B(O)O)CC1,1.5
CS[C@H]1CC[C@H](B(O)O)CC1,0.0

**C11H13ClF3N3O4S (±1.4 kJ/mol)**

isomer,relative enthalpy (kJ/mol)
CC(C)[C@@H]1OC[C@@H](OC(F)(F)F)[C@H](Cl)[C@@H]1OC(=O)c1nnsn1,0.0
CC(C)[C@@H]1OC[C@@H](OC(F)(F)F)[C@@H](Cl)[C@@H]1OC(=O)c1nnsn1,3.0
CC(C)[C@@H]1OC[C@H](OC(F)(F)F)[C@@H](Cl)[C@H]1OC(=O)c1nnsn1,2.1
CC(C)[C@@H]1OC[C@@H](OC(F)(F)F)[C@@H](Cl)[C@H]1OC(=O)c1nnsn1,4.7

**C10H10N2 (±0.9 kJ/mol)**

isomer,relative enthalpy (kJ/mol)
C/C(C#N)=C\c1ccc(N)cc1,5.9
C/C(C#N)=C/c1ccc(N)cc1,0.0

**C8H13F3O2S (±1 kJ/mol)**

isomer,relative enthalpy (kJ/mol)
CS(=O)(=O)[C@H]1CC[C@@H](C(F)(F)F)CC1,7.0
CS(=O)(=O)[C@H]1CC[C@H](C(F)(F)F)CC1,0.0

**C20H29NO (±4 kJ/mol)**

isomer,relative enthalpy (kJ/mol)
CC(C)(CCC(=O)[C@@]12CCCC[C@@H]1CCC2)c1ccncc1,12.7
c1ccc(O[C@@H]2CCCC[C@@H]3NC[C@H]4CCC[C@@H]4[C@H]3C2)cc1,82.8
CCC(C)(C)[C@@]1(C#Cc2ccccc2CN)CCCCOC1,237.0
c1cc2c(cc1CCC[C@@H]1CCCC[C@H]3NC[C@@H]13)OCCC2,132.3
NC[C@@H]1CCC[C@@H](CC(=O)[C@@H]2CCCCc3ccccc32)C1,0.0

**C19H23NO4 (±1.4 kJ/mol)**

isomer,relative enthalpy (kJ/mol)
C#Cc1ccc2c(c1OC[C@@]1(CN)CC[C@@H](O)C1)C[C@@H](C(=O)O)C2,4.6
C#Cc1ccc2c(c1OC[C@@]1(CN)CC[C@H](O)C1)C[C@H](C(=O)O)C2,5.8
C#Cc1ccc2c(c1OC[C@@]1(CN)CC[C@H](O)C1)C[C@@H](C(=O)O)C2,0.9
C#Cc1ccc2c(c1OC[C@@]1(CN)CC[C@@H](O)C1)C[C@H](C(=O)O)C2,0.0

**C5H4O3 (±1.5 kJ/mol)**

isomer,relative enthalpy (kJ/mol)
O=C[C@@H]1C=C1C(=O)O,214.4
O=C(O)c1ccoc1,0.0
O=Cc1cocc1O,89.8